**Computed bonds broken and formed (gas phase, 298.15 K, bond dissociation enthalpies in kJ/mol, ±2 kJ/mol)**

N#CCC1CN1[N+](=O)[O-] + CCl -> C + N#CCC1(Cl)CN1[N+](=O)[O-]; broken H-C in N#CCC1CN1[N+](=O)[O-] 446.6, C-Cl in CCl 349.7; formed H-C in C 438.0, C-Cl in N#CCC1(Cl)CN1[N+](=O)[O-] 362.9; ΔH 796.3 - 800.9 = -4.6 kJ/mol

NC(=O)CC(=O)c1cccc(C=O)c1 + F -> O=Cc1cccc(F)c1 + NC(=O)CC=O; broken C-C in NC(=O)CC(=O)c1cccc(C=O)c1 414.5, F-H in F 570.3; formed C-F in O=Cc1cccc(F)c1 528.0, C-H in NC(=O)CC=O 377.2; ΔH 984.8 - 905.2 = 79.6 kJ/mol

FCC#CCCc1ccccc1 + Cl -> FCC#CCC(Cl)c1ccccc1 + [H][H]; broken C-H in FCC#CCCc1ccccc1 373.1, Cl-H in Cl 431.1; formed C-Cl in FCC#CCC(Cl)c1ccccc1 306.4, H-H in [H][H] 435.4; ΔH 804.2 - 741.8 = 62.4 kJ/mol